**Bond dissociation enthalpies of C1NCC2CCC2N1 (computed, gas phase, 298.15 K, ±0.02 eV)**

bond: radicals formed, bond dissociation enthalpy (eV)
C-H: [CH]1CC2NCNCC12 + [H], 4.380
C-H: [CH]1CC2CNCNC12 + [H], 4.365
C-H: C1NC[C]2CCC2N1 + [H], 4.347
N-H: C1[N]CC2CCC2N1 + [H], 4.168
C-H: C1NCC2CC[C]2N1 + [H], 4.136
N-H: C1[N]C2CCC2CN1 + [H], 4.130
C-H: [CH]1NCC2CCC2N1 + [H], 3.955
C-H: [CH]1NCNC2CCC12 + [H], 3.937